Reaction enthalpies from bond strengths (computed, isolated molecules, 298.15 K, bond dissociation enthalpies in kcal/mol, ±0.5 kcal/mol):

O=C(C=CC[N+](=O)[O-])CCl + Br -> ClCBr + O=CC=CC[N+](=O)[O-]; broken C-C in O=C(C=CC[N+](=O)[O-])CCl 80.2, Br-H in Br 87.2; formed C-Br in ClCBr 64.6, C-H in O=CC=CC[N+](=O)[O-] 91.0; ΔH 167.4 - 155.6 = 11.8 kcal/mol

CC(C)(C)CCCS(C)(=O)=O + BrBr -> CC(C)(C)CCC(Br)S(C)(=O)=O + Br; broken C-H in CC(C)(C)CCCS(C)(=O)=O 100.3, Br-Br in BrBr 46.0; formed C-Br in CC(C)(C)CCC(Br)S(C)(=O)=O 68.2, H-Br in Br 87.2; ΔH 146.3 - 155.4 = -9.1 kcal/mol

CC(C)(CN)CN + ClCl -> CC(C)(Cl)CN + NCCl; broken C-C in CC(C)(CN)CN 80.7, Cl-Cl in ClCl 57.8; formed C-Cl in CC(C)(Cl)CN 86.6, C-Cl in NCCl 81.9; ΔH 138.5 - 168.5 = -30.0 kcal/mol

CC(=O)OCC(=O)OCC(C)C + OO -> CC(=O)OCC(=O)O + CC(C)COO; broken C-O in CC(=O)OCC(=O)OCC(C)C 100.3, O-O in OO 50.1; formed C-O in CC(=O)OCC(=O)O 109.2, O-O in CC(C)COO 43.8; ΔH 150.4 - 153.0 = -2.6 kcal/mol